Heats of reaction (calculated, isolated molecules, 298.15 K, machine-learned potential, ±0.03 eV)

reaction	heat of reaction (eV)
COCOc1nnns1 + chlorine, ClCl = ClCOCOc1nnns1 + hydrogen chloride, Cl	-1.311
COCOc1nnns1 + chlorine, ClCl = COC(Cl)Oc1nnns1 + hydrogen chloride, Cl	-1.299
COCP(C)C1CO1 + chlorine, ClCl = COC(Cl)P(C)C1CO1 + hydrogen chloride, Cl	-1.427
COCP(C)C1CO1 + water, O = COCP(C)C(O)CO	-1.081
COCP(C)C1CO1 + chlorine, ClCl = CP(COCCl)C1CO1 + hydrogen chloride, Cl	-1.410